Computed reaction energies (gas phase, 298.15 K, ±0.7 kcal/mol)

reaction,type,reaction enthalpy (kcal/mol)
Cc1cccc(NCS(C)(=O)=O)c1 + ClCl → Cc1cccc(NCS(=O)(=O)CCl)c1 + Cl,chlorination of a saturated carbon,-23.7
C=Cc1cocc1CC + Cl → CCc1cocc1C(C)Cl,addition of hydrogen chloride to the C=C bond,-13.3
Cc1cc(C(N)=O)cc(C(=O)O)c1 + ClCl → Cc1cc(C(N)=O)c(Cl)c(C(=O)O)c1 + Cl,chlorination of the aromatic ring,-20.5
O=C(OCO)OCc1cccs1 + O → O=C(O)OCO + OCc1cccs1,hydrolysis of the C(=O)-O bond,3.8
COCNC(=O)C(N)Cl + C → COCNC(C)=O + NCCl,exchange of groups with methane,2.8
CS(=O)C1CCCCC1 + ClCl → O=S(CCl)C1CCCCC1 + Cl,chlorination of a saturated carbon,-25.5
O=CCCC(=O)c1ccncc1 + NO → O=CCCC(=NO)c1ccncc1 + O,oxime formation,-9.9
CC#C[SiH2]CC=O + OO → CC#C[SiH2]CC(=O)O + O,oxidation of the C(=O)-H group with hydrogen peroxide,-88.1
COC(=O)C1CCCC1C(C)=O + O → COC(=O)C1CCCC1C(C)(O)O,hydration of the carbonyl group,-6.9
C=Cn1cc(CN)nn1 + O → CC(O)n1cc(CN)nn1,addition of water to the C=C bond,-14.4
COC(=O)c1cnccc1CN + O[N+](=O)[O-] → COC(=O)c1c(CN)ccnc1[N+](=O)[O-] + O,nitration of the aromatic ring with nitric acid,-24.7
CCC=NCC(C)C + C → CC(C)C + CCC=NC,exchange of groups with methane,4.7